Computed positions (Å) and forces (eV/Å, ±0.009), a distorted molecule. Atoms in the order of the SMILES, hydrogens last

Fc1ccc([SiH2]OCBr)cc1

Energy above the relaxed shape: 2.527 eV

{"atoms": ["F", "C", "C", "C", "C", "Si", "O", "C", "Br", "C", "C", "H", "H", "H", "H", "H", "H", "H", "H"],
 "positions": [[-4.131, -0.821, -1.266], [-2.763, -0.823, -0.999], [-1.812, -1.59, -1.659], [-0.559, -1.367, -1.176], [-0.147, -0.538, -0.152], [1.592, -0.469, 0.113], [2.182, 0.947, 0.118], [2.716, 1.772, 1.154], [1.436, 2.421, 2.438], [-1.103, 0.241, 0.452], [-2.42, 0.273, -0.049], [-2.196, -2.344, -2.311], [0.318, -2.07, -1.733], [2.417, -1.142, -0.743], [1.894, -0.832, 1.727], [3.276, 2.777, 0.843], [3.437, 1.289, 1.77], [-0.794, 1.077, 1.037], [-3.186, 0.789, 0.519]],
 "forces": [[1.833, -0.757, -0.191], [-1.377, 3.703, 1.674], [-2.879, 0.858, 1.302], [4.305, -3.478, -2.312], [-1.016, -0.791, -1.379], [-0.041, -2.434, 5.306], [2.509, 6.433, 0.979], [0.815, 1.574, -1.513], [-0.592, 0.029, 0.128], [-1.664, 1.709, -1.218], [0.58, -3.617, -0.301], [0.538, -0.292, -0.568], [-2.311, 2.002, 1.561], [0.946, -1.696, -1.691], [-0.405, -0.133, -2.056], [-1.586, -2.361, -0.327], [0.325, -1.024, 0.208], [0.112, 0.135, 1.013], [-0.092, 0.139, -0.616]]}

Bond to hydrogen, length, relaxed length, force on H away from its neighbour:
C3–H12 1.068 1.081 0.359
C4–H13 1.254 1.081 -3.431
Si6–H14 1.366 1.473 2.466
Si6–H15 1.682 1.476 -2.017
C8–H16 1.192 1.084 -2.651
C8–H17 1.064 1.088 0.805
C10–H18 1.066 1.082 0.694
C11–H19 1.084 1.080 -0.192